# Conformers (computed, isolated molecules, atoms numbered as in the SMILES, hydrogens last, ±0.1 kcal/mol)

## C=CC1=C[C@@H]1SC

| conformer | shape | energy above the lowest (kcal/mol) |
| --- | --- | --- |
| 1 | C1-C2-C3-C4 174°; C4-C5-S6-C7 87° | 0.00 |
| 2 | C1-C2-C3-C4 -179°; C4-C5-S6-C7 -156° | 0.27 |
| 3 | C1-C2-C3-C4 -5°; C4-C5-S6-C7 90° | 2.38 |
| 4 | C1-C2-C3-C4 12°; C4-C5-S6-C7 -142° | 2.41 |
| 5 | C1-C2-C3-C4 -3°; C4-C5-S6-C7 -152° | 2.42 |

## C=CC1=C[C@@H]1[Si](C)(C)C

| conformer | shape | energy above the lowest (kcal/mol) |
| --- | --- | --- |
| 1 | C1-C2-C3-C4 -179°; C4-C5-Si6-C7 -155° | 0.00 |
| 2 | C1-C2-C3-C4 10°; C4-C5-Si6-C7 93° | 2.92 |

## C=CC1=C[C@@H]1c1cccs1

| conformer | shape | energy above the lowest (kcal/mol) |
| --- | --- | --- |
| 1 | C1-C2-C3-C4 174°; C4-C5-C6-C7 -25° | 0.00 |
| 2 | C1-C2-C3-C4 -16°; C4-C5-C6-C7 -29° | 2.11 |
| 3 | C1-C2-C3-C4 -9°; C4-C5-C6-C7 -30° | 2.12 |